## Vibrations of CC1(C)CS[C@H]2SCC[C@]21S(N)(=O)=O, C8H15NO2S3 (calculated, gas phase, harmonic)

Vibrational wavenumbers, cm⁻¹: 79, 89, 126, 134, 175, 208, 220, 228, 255, 263, 283, 295, 320, 329, 341, 366, 378, 428, 450, 495, 516, 519, 559, 576, 655, 702, 726, 741, 772, 803, 827, 846, 881, 909, 926, 953, 967, 998, 1028, 1034, 1049, 1098, 1112, 1144, 1178, 1192, 1209, 1222, 1235, 1244, 1267, 1279, 1295, 1305, 1346, 1387, 1412, 1432, 1477, 1488, 1492, 1503, 1508, 1517, 1521, 1571, 3042, 3046, 3059, 3079, 3087, 3110, 3113, 3120, 3125, 3132, 3143, 3145, 3158, 3512, 3632
Zero-point energy: 618.4 kJ/mol
Entropy at 298.15 K (vibrations below 60 cm^-1 counted as 60): 488.2 J/(mol K)
Rotational constants (GHz): 0.666, 0.594, 0.423